## Proton affinities of CC(=O)OCCCP(C)(C)=O (computed, gas phase, 298.15 K, machine-learned potential, ±2 kJ/mol)

ion formed	atom	proton affinity (kJ/mol)
CC(=O)OCCCP(C)(C)=[OH+]	O	961